Computed enthalpies of isomers (gas phase, 298.15 K)

C11H16O (±0.5 kcal/mol):

isomer,enthalpy above the lowest of these (kcal/mol)
CC(=O)[C@@H]1C=CCC[C@H]1C1CC1,0.0
O=C[C@@H]1C=CCC[C@H]1C1CCC1,4.7
C=C(C)[C@@H]1CCC=C[C@H]1[C@H]1CO1,20.0
C#CC[C@@H]1CCC=C[C@H]1CCO,23.6
C1=C([C@@H]2CO2)[C@@H](C2CCC2)CC1,29.4

C6H9NO3 (±0.2 kcal/mol):

isomer,enthalpy above the lowest of these (kcal/mol)
CC(=O)C[C@@H](O)[C@@H](O)C#N,0.0
CC(=O)C[C@@H](O)[C@H](O)C#N,0.3

C7H10F2O2 (±0.5 kcal/mol):

isomer,enthalpy above the lowest of these (kcal/mol)
CC#CC[C@@H](O)[C@H](O)C(F)F,0.0
C#CCC[C@@H](O)[C@H](O)C(F)F,3.8

C12H11F3O (±0.3 kcal/mol):

isomer,enthalpy above the lowest of these (kcal/mol)
Cc1ccc(/C=C/C(=O)CC(F)(F)F)cc1,0.0
Cc1ccc(/C=C\C(=O)CC(F)(F)F)cc1,4.5